## Reaction energies, calculated (gas phase, 298.15 K, machine-learned potential, ±3 kJ/mol)

| reaction | type | reaction enthalpy (kJ/mol) | ΔG (kJ/mol) |
| --- | --- | --- | --- |
| C=CC=CC=CCF + C -> C=CC + C=CC=CCF | exchange of groups with methane | 39.1 | 30.5 |
| C=CC=CC=CCF + C=C -> FCC=CC1C=CCCC1 | Diels-Alder reaction with ethylene | -144.4 | -86.5 |
| COC(O)(CCN)c1ccncc1 + C -> CCC(O)(OC)c1ccncc1 + CN | exchange of groups with methane | 32.5 | 22.4 |
| COC(O)(CCN)c1ccncc1 + ClCl -> COC(O)(CCN)c1ccncc1Cl + Cl | chlorination of the aromatic ring | -106.7 | -101.7 |
| CC(=O)OC(C)C + ClCl -> CC(=O)OC(C)(C)Cl + Cl | chlorination of a saturated carbon | -120.2 | -115.5 |
| CC(=O)OC(C)C + C -> CC + CC(C)OC=O | exchange of groups with methane | 40.9 | 40.3 |
| CCCOC(=O)c1cccc(C(C)=O)c1 + ClCl -> CCCOC(=O)c1cccc(C(=O)CCl)c1 + Cl | chlorination of a saturated carbon | -100.7 | -96.9 |
| CCCOC(=O)c1cccc(C(C)=O)c1 + O[N+](=O)[O-] -> CCCOC(=O)c1cccc(C(C)=O)c1[N+](=O)[O-] + O | nitration of the aromatic ring with nitric acid | -79.7 | -72.4 |